Calculated positions (Å) and forces (eV/Å, ±0.009), distorted molecules. Atoms in the order of the SMILES, hydrogens last

# C[C@@H](CN(C)C)OC(=O)CC=O

Energy above the relaxed shape: 2.260 eV

atom	x (Å)	y (Å)	z (Å)	Fx (eV/Å)	Fy (eV/Å)	Fz (eV/Å)
C1	-2.365	-0.222	1.636	0.625	2.639	-3.420
C2	-1.255	0.027	0.595	-1.600	0.423	-1.915
C3	-0.350	1.278	0.865	-4.135	-2.920	4.361
N4	0.599	1.344	-0.064	6.822	4.155	-0.899
C5	1.700	2.337	0.538	0.052	-3.762	-0.905
C6	0.285	2.036	-1.262	-6.622	-1.988	-1.169
O7	-0.414	-1.193	0.558	-2.098	2.784	2.537
C8	-0.045	-1.577	-0.592	1.395	-0.447	-3.386
O9	-0.398	-1.190	-1.697	-0.269	0.016	0.862
C10	1.015	-2.583	-0.428	-1.390	-3.044	-1.286
C11	1.007	-3.610	-1.634	-0.150	4.417	1.884
O12	1.175	-4.744	-1.499	0.600	-4.710	0.718
H13	-3.001	0.664	1.599	-0.032	-0.061	0.311
H14	-1.920	-0.324	2.533	1.167	-0.440	3.248
H15	-2.937	-1.038	1.365	-1.044	-1.750	-0.420
H16	-1.724	0.188	-0.477	0.893	-0.712	2.148
H17	0.066	1.020	1.883	0.083	0.442	-0.899
H18	-1.025	2.135	1.074	0.216	0.056	-0.549
H19	2.514	2.355	-0.203	-0.379	0.379	0.417
H20	2.036	1.821	1.427	0.334	0.158	0.269
H21	1.290	3.271	0.796	-0.601	1.281	0.006
H22	-0.334	2.990	-1.178	0.817	-0.751	0.512
H23	1.012	2.216	-1.972	1.934	-0.129	-0.933
H24	-0.514	1.257	-1.719	1.691	1.973	0.013
H25	0.884	-3.125	0.501	0.158	-0.121	0.077
H26	1.949	-2.138	-0.448	1.871	1.141	0.047
H27	0.891	-3.179	-2.584	-0.341	0.969	-1.628

# C=CN1C=CC=CC1

Energy above the relaxed shape: 3.015 eV

atom	x (Å)	y (Å)	z (Å)	Fx (eV/Å)	Fy (eV/Å)	Fz (eV/Å)
C1	1.660	2.191	0.027	-0.096	-0.232	-0.103
C2	0.650	1.604	0.685	-0.372	0.171	0.626
N3	0.034	0.425	0.329	3.088	-0.549	-4.245
C4	-0.911	-0.268	0.842	0.380	12.734	11.220
C5	-1.619	-1.239	0.812	-4.535	-8.933	-2.680
C6	-1.211	-1.980	-0.367	-0.349	-1.552	-1.007
C7	-0.220	-1.527	-1.148	-0.105	-0.222	-0.083
C8	0.524	-0.256	-0.866	1.063	0.356	-0.938
H9	2.095	1.782	-0.871	0.003	0.000	0.000
H10	2.062	3.116	0.407	-0.048	-0.020	0.029
H11	0.246	2.053	1.583	-0.096	-0.095	0.024
H12	-1.242	0.513	1.961	0.737	-1.951	-2.685
H13	-2.410	-1.592	1.451	0.226	0.438	0.122
H14	-1.714	-2.903	-0.616	0.064	-0.104	-0.173
H15	0.088	-2.073	-2.028	-0.001	0.024	0.023
H16	1.596	-0.458	-0.740	0.007	-0.023	-0.070
H17	0.447	0.432	-1.718	0.035	-0.043	-0.059